Distorted molecules, calculated forces (kcal/mol/Å, ±0.2) and positions (Å). Atoms in the order of the SMILES, hydrogens last

# C#CCC[C@H](N=O)C(=O)OC

Energy above the relaxed shape: 8.3 kcal/mol

atom Fx Fy Fz x y z
C1 0.4 0.5 0.1 -1.639 -2.357 1.733
C2 -1.0 -1.8 -2.2 -1.114 -1.282 1.883
C3 -11.5 -29.9 -134.7 -0.440 0.008 2.031
C4 -0.1 -0.2 -2.8 0.957 0.012 1.404
C5 0.5 -0.4 0.3 0.920 -0.324 -0.067
N6 -0.3 -0.1 -0.7 2.285 -0.450 -0.718
O7 0.4 0.1 0.5 3.198 -0.302 0.047
C8 -0.3 0.9 0.4 0.193 0.714 -0.899
O9 0.1 -0.6 -0.2 0.075 1.870 -0.580
O10 0.1 0.1 -0.3 -0.273 0.191 -2.032
C11 0.1 -0.4 -0.5 -0.910 1.135 -2.904
H12 -0.2 -0.1 0.1 -2.110 -3.301 1.614
H13 -0.2 -0.3 -2.6 -1.051 0.790 1.580
H14 12.1 31.9 141.6 -0.366 0.218 2.964
H15 0.0 0.2 0.2 1.405 0.996 1.536
H16 -0.1 -0.2 0.2 1.592 -0.713 1.911
H17 0.0 0.2 0.1 0.457 -1.294 -0.264
H18 0.0 -0.1 0.0 -1.233 0.561 -3.764
H19 -0.2 0.2 0.2 -1.757 1.593 -2.404
H20 0.1 0.1 0.3 -0.204 1.906 -3.200

# C=CC[C@H]1CN1c1cccs1

Energy above the relaxed shape: 29.2 kcal/mol

atom Fx Fy Fz x y z
C1 4.8 13.3 -45.0 -0.686 2.677 -1.761
C2 -37.0 -42.6 58.7 -0.756 2.496 -0.483
C3 -2.3 -46.3 -101.1 -1.727 1.567 0.255
C4 14.0 1.0 14.7 -1.046 0.317 0.797
C5 168.9 11.9 33.8 -1.832 -0.974 0.963
N6 -43.3 19.8 18.2 -0.701 -0.766 -0.138
C7 21.2 30.3 -8.4 0.536 -1.381 0.050
C8 -12.0 -95.7 9.3 1.769 -0.737 0.116
C9 -47.7 34.5 -9.7 2.885 -1.661 0.177
C10 7.0 -94.7 -4.9 2.434 -2.897 0.044
S11 23.1 -4.8 10.1 0.702 -3.064 -0.150
H12 -2.1 -2.8 -3.2 -1.381 2.216 -2.441
H13 0.2 -0.6 -3.4 0.065 3.336 -2.171
H14 32.4 25.2 17.7 -0.091 2.916 0.197
H15 -17.7 19.0 32.5 -2.295 2.059 0.976
H16 24.9 17.0 36.1 -2.468 1.171 -0.570
H17 -32.5 -14.2 -16.5 -0.201 0.557 1.533
H18 -22.8 12.9 -7.9 -1.381 -1.659 1.715
H19 -89.4 -11.5 -37.2 -2.709 -1.174 0.559
H20 4.9 90.4 4.2 1.889 0.248 0.164
H21 23.6 8.5 4.5 3.901 -1.405 0.235
H22 -18.2 29.2 -2.3 3.036 -3.850 0.066

# N#CCC(=O)[C@H]1CO1

Energy above the relaxed shape: 31.6 kcal/mol

atom Fx Fy Fz x y z
N1 -88.4 -96.0 -57.0 0.061 2.618 0.915
C2 99.8 88.4 59.6 -0.654 1.762 0.408
C3 -99.9 62.5 88.6 -1.214 0.620 -0.320
C4 -3.4 -24.0 54.6 -0.317 -0.241 -1.003
O5 -0.7 -13.6 -141.9 -0.469 -0.356 -2.142
C6 4.4 -60.2 -5.1 0.523 -1.145 -0.281
C7 -41.8 -28.5 -5.1 1.412 -0.621 0.720
O8 12.1 7.8 -6.9 0.207 -1.331 1.103
H9 40.2 2.9 -13.0 -1.972 0.107 0.383
H10 6.3 2.7 -25.8 -1.971 1.057 -0.951
H11 0.8 34.3 17.4 0.727 -2.110 -0.846
H12 13.5 42.1 13.4 1.339 0.391 0.908
H13 57.0 -18.3 21.2 2.240 -1.215 0.749

# CC(=O)/C=C(\O)CCF

Energy above the relaxed shape: 211.8 kcal/mol

atom Fx Fy Fz x y z
C1 215.8 31.2 -96.4 0.346 -3.011 -0.421
C2 -144.8 92.8 117.6 -0.318 -1.842 -0.378
O3 136.3 26.0 -74.3 -1.622 -1.965 0.136
C4 272.1 -508.4 -50.3 0.378 -0.446 -0.421
C5 -374.8 634.1 97.0 -0.408 0.320 -0.363
O6 69.8 -18.1 -31.7 -1.738 0.633 -0.014
C7 96.6 -103.8 3.3 0.238 2.023 -0.250
C8 -45.3 -126.2 -55.2 0.190 2.789 1.097
F9 31.2 9.6 59.7 1.038 1.941 1.744
H10 13.1 13.6 47.3 1.237 -3.341 0.045
H11 -37.0 17.3 26.0 0.996 -3.114 -1.439
H12 -145.2 -178.2 -10.7 -0.243 -3.700 -0.525
H13 53.0 13.5 -7.0 1.354 -0.521 -0.715
H14 -51.6 -56.9 15.7 -2.006 -0.260 0.016
H15 -64.3 30.7 43.7 1.402 1.755 -0.718
H16 -59.5 57.8 -89.3 -0.172 2.469 -1.017
H17 14.8 19.1 -0.5 -0.829 2.585 1.500
H18 19.8 45.9 5.2 0.475 3.777 1.024